Bond strengths, calculated (gas phase, 298.15 K, some bonds left out, machine-learned potential, ±0.5 kcal/mol)

**O=Cn1cccc1**

bond: radicals formed | bond dissociation enthalpy (kcal/mol)
C-H: O=Cn1[c]ccc1 + hydrogen atom, [H] | 120.6
C-H: O=Cn1c[c]cc1 + hydrogen atom, [H] | 119.3
C-H: O=[C]n1cccc1 + hydrogen atom, [H] | 95.9
C-N: formyl radical, [CH]=O + C1=C[N]C=C1 | 84.9

**NC(=O)C=CS**

N-H: [NH]C(=O)C=CS + hydrogen atom, [H] | 111.8
C-H: NC(=O)[C]=CS + hydrogen atom, [H] | 110.0
C-H: NC(=O)C=[C]S + hydrogen atom, [H] | 107.1
C-C: N[C]=O + [CH]=CS | 102.6
C-N: amino radical, [NH2] + O=[C]C=CS | 99.8
C-S: [CH]=CC(N)=O + sulfanyl radical, [SH] | 90.0
S-H: NC(=O)C=C[S] + hydrogen atom, [H] | 83.8

**C#CCS(=O)(=O)NCF**

C-H: [C]#CCS(=O)(=O)NCF + hydrogen atom, [H] | 134.1
C-C: [C]#C + [CH2]S(=O)(=O)NCF | 125.1
C-F: C#CCS(=O)(=O)N[CH2] + fluorine atom, [F] | 114.1
N-H: C#CCS(=O)(=O)[N]CF + hydrogen atom, [H] | 106.8
C-H: C#CCS(=O)(=O)N[CH]F + hydrogen atom, [H] | 101.0
C-N: C#CCS([NH])(=O)=O + [CH2]F | 96.7
C-H: C#C[CH]S(=O)(=O)NCF + hydrogen atom, [H] | 91.9
N-S: C#CC[S](=O)=O + [NH]CF | 76.3
C-S: C#C[CH2] + O=[S](=O)NCF | 62.6

**NC(=O)C1CCCCC1Cc1ccccc1**

C-H: NC(=O)C1CCCCC1Cc1cc[c]cc1 + hydrogen atom, [H] | 112.8
N-H: [NH]C(=O)C1CCCCC1Cc1ccccc1 + hydrogen atom, [H] | 112.4
C-H: NC(=O)C1CCCCC1Cc1c[c]ccc1 + hydrogen atom, [H] | 112.4
C-H: NC(=O)C1CCCCC1Cc1[c]cccc1 + hydrogen atom, [H] | 112.0
C-C: [CH2]C1CCCCC1C(N)=O + phenyl radical, [c]1ccccc1 | 103.8
C-H: NC(=O)C1[CH]CCCC1Cc1ccccc1 + hydrogen atom, [H] | 99.8
C-H: NC(=O)C1CC[CH]CC1Cc1ccccc1 + hydrogen atom, [H] | 99.2
C-H: NC(=O)C1CCC[CH]C1Cc1ccccc1 + hydrogen atom, [H] | 99.2
C-H: NC(=O)C1C[CH]CCC1Cc1ccccc1 + hydrogen atom, [H] | 99.0
C-N: amino radical, [NH2] + O=[C]C1CCCCC1Cc1ccccc1 | 98.8
C-H: NC(=O)C1CCCC[C]1Cc1ccccc1 + hydrogen atom, [H] | 97.8
C-H: NC(=O)[C]1CCCCC1Cc1ccccc1 + hydrogen atom, [H] | 92.2
C-H: NC(=O)C1CCCCC1[CH]c1ccccc1 + hydrogen atom, [H] | 87.9
C-C: N[C]=O + [CH]1CCCCC1Cc1ccccc1 | 87.2
C-C: NC(=O)C1[CH]CCCC1 + benzyl radical, [CH2]c1ccccc1 | 78.4

**CCCC=CNC(C)=O**

C-H: CCCC=[C]NC(C)=O + hydrogen atom, [H] | 110.9
C-N: [CH]=CCCC + CC([NH])=O | 109.9
C-H: CCC[C]=CNC(C)=O + hydrogen atom, [H] | 109.4
C-C: [CH2]CC + [CH]=CNC(C)=O | 101.7
C-H: [CH2]CCC=CNC(C)=O + hydrogen atom, [H] | 101.5
C-H: C[CH]CC=CNC(C)=O + hydrogen atom, [H] | 99.2
C-H: [CH2]C(=O)NC=CCCC + hydrogen atom, [H] | 97.9
N-H: CCCC=C[N]C(C)=O + hydrogen atom, [H] | 92.9
C-C: methyl radical, [CH3] + [CH2]CC=CNC(C)=O | 89.8
C-C: CCCC=CN[C]=O + methyl radical, [CH3] | 89.0
C-H: CC[CH]C=CNC(C)=O + hydrogen atom, [H] | 83.4
C-N: CCCC=C[NH] + acetyl radical, C[C]=O | 81.1
C-C: ethyl radical, [CH2]C + [CH2]C=CNC(C)=O | 71.7

**CC(=O)COC(=O)c1cccc(CN)c1**

C-H: CC(=O)COC(=O)c1[c]c(CN)ccc1 + hydrogen atom, [H] | 114.6
C-H: CC(=O)COC(=O)c1[c]ccc(CN)c1 + hydrogen atom, [H] | 113.8
C-H: CC(=O)COC(=O)c1cc[c]c(CN)c1 + hydrogen atom, [H] | 112.9
C-H: CC(=O)COC(=O)c1c[c]cc(CN)c1 + hydrogen atom, [H] | 112.7
C-C: CC(=O)CO[C]=O + NCc1c[c]ccc1 | 109.3
N-H: CC(=O)COC(=O)c1cccc(C[NH])c1 + hydrogen atom, [H] | 100.0
C-O: CC(=O)C[O] + NCc1cccc([C]=O)c1 | 99.2
C-H: [CH2]C(=O)COC(=O)c1cccc(CN)c1 + hydrogen atom, [H] | 96.3
C-C: CC(=O)COC(=O)c1c[c]ccc1 + [CH2]N | 95.8
C-H: CC(=O)[CH]OC(=O)c1cccc(CN)c1 + hydrogen atom, [H] | 89.6
C-C: methyl radical, [CH3] + NCc1cccc(C(=O)OC[C]=O)c1 | 85.4
C-O: [CH2]C(C)=O + NCc1cccc(C([O])=O)c1 | 81.6
C-C: acetyl radical, C[C]=O + [CH2]OC(=O)c1cccc(CN)c1 | 81.2
C-H: CC(=O)COC(=O)c1cccc([CH]N)c1 + hydrogen atom, [H] | 80.1
C-N: [CH2]c1cccc(C(=O)OCC(C)=O)c1 + amino radical, [NH2] | 73.7

**CC(C)CC(C)(COC(=O)c1c[nH]nn1)c1ccnnc1**

C-H: CC(C)CC(C)(COC(=O)c1[c][nH]nn1)c1ccnnc1 + hydrogen atom, [H] | 122.8
C-C: CC(C)CC(C)(CO[C]=O)c1ccnnc1 + [c]1c[nH]nn1 | 114.2
N-H: CC(C)CC(C)(COC(=O)C1=C[N]N=N1)c1ccnnc1 + hydrogen atom, [H] | 111.2
C-H: CC(C)CC(C)(COC(=O)c1c[nH]nn1)c1[c]cnnc1 + hydrogen atom, [H] | 110.3
C-H: CC(C)CC(C)(COC(=O)c1c[nH]nn1)c1c[c]nnc1 + hydrogen atom, [H] | 108.7
C-H: CC(C)CC(C)(COC(=O)c1c[nH]nn1)c1[c]nncc1 + hydrogen atom, [H] | 106.2
C-H: [CH2]C(COC(=O)c1c[nH]nn1)(CC(C)C)c1ccnnc1 + hydrogen atom, [H] | 103.3
C-H: [CH2]C(C)CC(C)(COC(=O)c1c[nH]nn1)c1ccnnc1 + hydrogen atom, [H] | 102.2
C-O: CC(C)CC(C)(C[O])c1ccnnc1 + O=[C]c1c[nH]nn1 | 100.9
C-H: CC(C)CC(C)([CH]OC(=O)c1c[nH]nn1)c1ccnnc1 + hydrogen atom, [H] | 98.6
C-C: C[C](COC(=O)c1c[nH]nn1)CC(C)C + [c]1ccnnc1 | 97.8
C-H: CC(C)[CH]C(C)(COC(=O)c1c[nH]nn1)c1ccnnc1 + hydrogen atom, [H] | 97.8
C-H: C[C](C)CC(C)(COC(=O)c1c[nH]nn1)c1ccnnc1 + hydrogen atom, [H] | 95.3
C-O: [CH2]C(C)(CC(C)C)c1ccnnc1 + [O]C(=O)c1c[nH]nn1 | 92.2
C-C: isopropyl radical, C[CH]C + [CH2]C(C)(COC(=O)c1c[nH]nn1)c1ccnnc1 | 87.1
C-C: methyl radical, [CH3] + C[CH]CC(C)(COC(=O)c1c[nH]nn1)c1ccnnc1 | 87.0
C-C: CC(C)C[C](COC(=O)c1c[nH]nn1)c1ccnnc1 + methyl radical, [CH3] | 75.6
C-C: C[C](CC(C)C)c1ccnnc1 + [CH2]OC(=O)c1c[nH]nn1 | 73.7

**C=C(C)C1CCC(C(=O)OC)C1=O**

C-H: [CH]=C(C)C1CCC(C(=O)OC)C1=O + hydrogen atom, [H] | 112.2
C-O: C=C(C)C1CCC([C]=O)C1=O + methoxy radical, C[O] | 101.0
C-H: [CH2]OC(=O)C1CCC(C(=C)C)C1=O + hydrogen atom, [H] | 99.8
C-H: C=C(C)C1C[CH]C(C(=O)OC)C1=O + hydrogen atom, [H] | 99.4
C-C: C=[C]C1CCC(C(=O)OC)C1=O + methyl radical, [CH3] | 99.2
C-H: C=C(C)C1[CH]CC(C(=O)OC)C1=O + hydrogen atom, [H] | 98.7
C-H: C=C(C)C1CC[C](C(=O)OC)C1=O + hydrogen atom, [H] | 90.3
C-C: C=[C]C + COC(=O)C1CC[CH]C1=O | 89.1
C-H: [CH2]C(=C)C1CCC(C(=O)OC)C1=O + hydrogen atom, [H] | 89.1
C-O: C=C(C)C1CCC(C([O])=O)C1=O + methyl radical, [CH3] | 88.8
C-C: C=C(C)C1CC[CH]C1=O + CO[C]=O | 83.7
C-H: C=C(C)[C]1CCC(C(=O)OC)C1=O + hydrogen atom, [H] | 78.9